Reaction enthalpies from bond strengths (calculated, isolated molecules, 298.15 K, bond dissociation enthalpies in kcal/mol, ±0.6 kcal/mol):

COC(Cc1ccc(C#N)cc1)(OC)C(C)=O + CCl → COC(C)(OC)C(C)=O + N#Cc1ccc(CCl)cc1
Broken: C-C in COC(Cc1ccc(C#N)cc1)(OC)C(C)=O 62.7, C-Cl in CCl 83.6
Formed: C-C in COC(C)(OC)C(C)=O 75.2, C-Cl in N#Cc1ccc(CCl)cc1 70.1
ΔH = 146.3 - 145.3 = 1.0 kcal/mol

CC(=O)BCC(C)C + F → CC(=O)F + BCC(C)C
Broken: C-B in CC(=O)BCC(C)C 88.8, F-H in F 136.3
Formed: C-F in CC(=O)F 121.7, B-H in BCC(C)C 104.0
ΔH = 225.1 - 225.7 = -0.6 kcal/mol